**Conformers of O[C@H]1O[C@@H]1C1CCC1, computed (gas phase, atoms numbered as in the SMILES, hydrogens last, from a machine-learned potential, ±0.1 kcal/mol)**

| conformer | shape | relative energy (kcal/mol) |
| --- | --- | --- |
| 1 | H9-O1-C2-O3 -39°; O3-C4-C5-C6 64° | 0.00 |
| 2 | H9-O1-C2-O3 -37°; O3-C4-C5-C6 83° | 0.80 |
| 3 | H9-O1-C2-O3 -38°; O3-C4-C5-C6 180° | 1.37 |
| 4 | H9-O1-C2-O3 -39°; O3-C4-C5-C6 -54° | 1.42 |
| 5 | H9-O1-C2-O3 -40°; O3-C4-C5-C6 -47° | 1.48 |